# Effects of one substituent, computed (gas phase, 298.15 K, from a machine-learned potential, ±0.6 kcal/mol)

## Bond dissociation enthalpy

substituent: molecule | product | bond dissociation enthalpy (kcal/mol)
H: Cc1cccc(C=O)c1 | Cc1[c]c(C=O)ccc1 + [H] | 113.2
hydroxymethyl: O=Cc1cccc(CCO)c1 | O=Cc1[c]c(CCO)ccc1 + [H] | 113.4
2-oxopropyl: CC(=O)CCc1cccc(C=O)c1 | CC(=O)CCc1[c]c(C=O)ccc1 + [H] | 113.3
2-hydroxyethyl: O=Cc1cccc(CCCO)c1 | O=Cc1[c]c(CCCO)ccc1 + [H] | 113.2
aminomethyl: NCCc1cccc(C=O)c1 | NCCc1[c]c(C=O)ccc1 + [H] | 113.3
carboxymethyl: O=Cc1cccc(CCC(=O)O)c1 | O=Cc1[c]c(CCC(=O)O)ccc1 + [H] | 114.0
cyanomethyl: N#CCCc1cccc(C=O)c1 | N#CCCc1[c]c(C=O)ccc1 + [H] | 113.7
methoxymethyl: COCCc1cccc(C=O)c1 | COCCc1[c]c(C=O)ccc1 + [H] | 113.3

## Imine formation with methylamine with CN

substituent: molecule | product | reaction enthalpy (kcal/mol)
bromo: CC(C)(C)CC(=O)CBr | CN=C(CBr)CC(C)(C)C + O | -1.7
ethynyl: C#CCC(=O)CC(C)(C)C | C#CCC(CC(C)(C)C)=NC + O | 0.1
dimethylamino: CN(C)CC(=O)CC(C)(C)C | CN=C(CN(C)C)CC(C)(C)C + O | 0.7
vinyl: C=CCC(=O)CC(C)(C)C | C=CCC(CC(C)(C)C)=NC + O | 0.3
acetoxy: CC(=O)OCC(=O)CC(C)(C)C | CN=C(COC(C)=O)CC(C)(C)C + O | 1.8
phenyl: CC(C)(C)CC(=O)Cc1ccccc1 | CN=C(Cc1ccccc1)CC(C)(C)C + O | 0.5
H: CC(=O)CC(C)(C)C | CN=C(C)CC(C)(C)C + O | 0.4
mercapto: CC(C)(C)CC(=O)CS | CN=C(CS)CC(C)(C)C + O | 0.6

## Proton affinity

substituent: molecule | product | proton affinity (kcal/mol)
ethynyl: C#CN1CCOC(c2ccccc2)C1 | C#C[NH+]1CCOC(c2ccccc2)C1 | 209.1
isopropyl: CC(C)N1CCOC(c2ccccc2)C1 | CC(C)[NH+]1CCOC(c2ccccc2)C1 | 231.9
cyano: N#CN1CCOC(c2ccccc2)C1 | N#C[NH+]1CCOC(c2ccccc2)C1 | 192.0
methylthio: CSN1CCOC(c2ccccc2)C1 | CS[NH+]1CCOC(c2ccccc2)C1 | 220.4
acetamido: CC(=O)NN1CCOC(c2ccccc2)C1 | CC(=O)N[NH+]1CCOC(c2ccccc2)C1 | 223.1
aminomethyl: NCN1CCOC(c2ccccc2)C1 | NC[NH+]1CCOC(c2ccccc2)C1 | 231.1
nitro: O=[N+]([O-])N1CCOC(c2ccccc2)C1 | O=[N+]([O-])[NH+]1CCOC(c2ccccc2)C1 | 196.5
trifluoromethyl: FC(F)(F)N1CCOC(c2ccccc2)C1 | FC(F)(F)[NH+]1CCOC(c2ccccc2)C1 | 205.9